**Isomers, computed (gas phase, 298.15 K)**

**C5H5N7OS (±0.6 kcal/mol)**

isomer: ΔH relative to the lowest isomer listed (kcal/mol)
Cc1ncnn1C(=O)Nc1nnsn1: 0.0
O=C(NCc1nnc[nH]1)c1nnns1: 21.0

**C2HF3O2 (±0.3 kcal/mol)**

O=COC(F)(F)F: 0.0
[O-]/[O+]=C/C(F)(F)F: 113.3

**C5H9NO (±0.17 kcal/mol)**

CC(=O)C/C=C\N: 0.0
CC(=O)C/C=C/N: 3.0

**C5H7FO2S (±0.4 kcal/mol)**

CSC(=O)/C=C/[C@@H](O)F: 0.0
O=S1(=O)CCC=C1CF: 15.0